## Calculated vibrations (gas phase, harmonic)

### C[C@H](c1ccccc1)[C@@H]1CCC[C@H]2CCOC[C@H]21, C17H24O

Harmonic vibrations (cm^-1): 32, 40, 64, 90, 130, 167, 203, 218, 235, 265, 268, 290, 327, 350, 376, 390, 411, 431, 437, 473, 514, 533, 574, 609, 628, 644, 677, 712, 767, 784, 800, 829, 859, 867, 868, 884, 897, 928, 934, 950, 971, 988, 1003, 1014, 1018, 1024, 1037, 1051, 1054, 1064, 1073, 1084, 1102, 1115, 1124, 1144, 1158, 1172, 1178, 1202, 1204, 1219, 1238, 1246, 1274, 1275, 1302, 1310, 1313, 1325, 1331, 1345, 1348, 1356, 1364, 1377, 1383, 1387, 1391, 1401, 1406, 1415, 1420, 1422, 1486, 1487, 1489, 1496, 1504, 1505, 1507, 1514, 1515, 1533, 1631, 1652, 2972, 2974, 2993, 3011, 3012, 3019, 3031, 3034, 3039, 3042, 3043, 3062, 3076, 3082, 3092, 3106, 3109, 3115, 3117, 3163, 3179, 3188, 3197, 3206
Zero-point energy: 10.307 eV
Entropy at 298.15 K (vibrations below 60 cm^-1 counted as 60): 518.8 J/(mol K)
Rotational constants (GHz): 0.743, 0.265, 0.249

### C[C@H](c1ccccc1)[C@H]1CCCCN1, C13H19N

Harmonic vibrations (cm^-1): 39, 49, 69, 123, 191, 212, 238, 241, 290, 313, 339, 395, 411, 447, 467, 491, 544, 573, 605, 628, 712, 774, 784, 804, 829, 858, 862, 876, 926, 932, 942, 956, 987, 1003, 1014, 1022, 1042, 1056, 1075, 1080, 1092, 1110, 1141, 1163, 1172, 1176, 1182, 1200, 1226, 1245, 1272, 1298, 1308, 1321, 1340, 1349, 1370, 1374, 1376, 1389, 1392, 1410, 1417, 1477, 1487, 1488, 1491, 1497, 1500, 1510, 1526, 1534, 1631, 1653, 2898, 2930, 3019, 3027, 3031, 3038, 3039, 3077, 3080, 3089, 3092, 3107, 3116, 3170, 3173, 3185, 3194, 3206, 3544
Zero-point energy: 8.080 eV
Entropy at 298.15 K (vibrations below 60 cm^-1 counted as 60): 464.9 J/(mol K)
Rotational constants (GHz): 1.396, 0.393, 0.354

### C[C@H](c1ccccc1)[C@@H]1CCCCN1, C13H19N

Harmonic vibrations (cm^-1): 37, 54, 68, 126, 192, 213, 238, 242, 288, 306, 341, 402, 411, 444, 467, 502, 544, 578, 601, 628, 713, 776, 789, 795, 830, 859, 862, 876, 929, 931, 943, 958, 988, 1004, 1013, 1022, 1047, 1060, 1068, 1082, 1097, 1124, 1137, 1164, 1171, 1174, 1181, 1200, 1230, 1239, 1273, 1299, 1304, 1317, 1343, 1348, 1366, 1371, 1383, 1387, 1392, 1411, 1420, 1478, 1487, 1488, 1497, 1502, 1504, 1511, 1511, 1532, 1631, 1651, 2888, 2928, 3019, 3028, 3037, 3038, 3040, 3076, 3082, 3089, 3093, 3112, 3126, 3171, 3173, 3186, 3194, 3206, 3518
Zero-point energy: 8.081 eV
Entropy at 298.15 K (vibrations below 60 cm^-1 counted as 60): 464.7 J/(mol K)
Rotational constants (GHz): 1.363, 0.405, 0.360

### C[C@H](c1ccccc1)[C@@H]1CCCCNC1, C14H21N

Harmonic vibrations (cm^-1): 33, 49, 76, 98, 127, 192, 205, 229, 244, 290, 308, 337, 349, 401, 412, 454, 480, 530, 548, 578, 627, 644, 713, 739, 760, 781, 803, 833, 854, 860, 880, 918, 928, 930, 964, 988, 1003, 1012, 1021, 1036, 1042, 1052, 1060, 1084, 1098, 1117, 1146, 1155, 1171, 1199, 1201, 1209, 1231, 1252, 1264, 1276, 1293, 1310, 1321, 1343, 1350, 1363, 1379, 1380, 1396, 1397, 1401, 1413, 1421, 1484, 1486, 1489, 1491, 1502, 1504, 1506, 1519, 1524, 1532, 1630, 1651, 2952, 2976, 2998, 3020, 3032, 3032, 3034, 3049, 3067, 3077, 3080, 3082, 3084, 3106, 3119, 3169, 3171, 3184, 3191, 3204, 3559
Zero-point energy: 8.869 eV
Entropy at 298.15 K (vibrations below 60 cm^-1 counted as 60): 486.7 J/(mol K)
Rotational constants (GHz): 1.183, 0.380, 0.328

### C[C@H](c1ccccc1)[C@H]1CCN([C@H](C#N)Cc2cncnn2)C1, C18H21N5

Harmonic vibrations (cm^-1): 12, 19, 35, 41, 44, 66, 78, 91, 108, 128, 171, 186, 199, 220, 223, 260, 287, 303, 360, 374, 384, 394, 409, 411, 436, 456, 501, 554, 578, 594, 627, 638, 657, 675, 710, 713, 768, 779, 784, 829, 847, 857, 861, 883, 918, 924, 944, 956, 963, 985, 987, 1001, 1003, 1008, 1018, 1019, 1039, 1043, 1052, 1058, 1082, 1086, 1107, 1130, 1136, 1153, 1163, 1172, 1188, 1199, 1206, 1213, 1236, 1253, 1258, 1281, 1285, 1299, 1312, 1320, 1330, 1336, 1347, 1350, 1369, 1371, 1387, 1399, 1403, 1417, 1417, 1446, 1486, 1490, 1496, 1499, 1505, 1514, 1529, 1533, 1562, 1616, 1631, 1652, 2275, 2956, 2960, 3023, 3034, 3046, 3063, 3069, 3071, 3085, 3109, 3116, 3123, 3126, 3132, 3159, 3165, 3170, 3184, 3193, 3206, 3209
Zero-point energy: 9.987 eV
Entropy at 298.15 K (vibrations below 60 cm^-1 counted as 60): 626.0 J/(mol K)
Rotational constants (GHz): 0.386, 0.185, 0.144

### C[C@H](c1ccccc1)[C@H]1CCOCN1, C12H17NO

Harmonic vibrations (cm^-1): 41, 50, 68, 125, 197, 215, 219, 264, 275, 309, 365, 398, 411, 469, 496, 513, 552, 604, 626, 641, 712, 775, 794, 809, 853, 859, 894, 926, 934, 958, 987, 1002, 1004, 1016, 1032, 1050, 1058, 1070, 1100, 1110, 1135, 1144, 1172, 1192, 1198, 1201, 1220, 1240, 1270, 1293, 1313, 1339, 1348, 1351, 1374, 1381, 1393, 1396, 1412, 1420, 1475, 1487, 1496, 1498, 1502, 1508, 1514, 1533, 1631, 1653, 2976, 2993, 3003, 3010, 3028, 3042, 3088, 3111, 3113, 3130, 3140, 3168, 3172, 3186, 3194, 3207, 3488
Zero-point energy: 7.434 eV
Entropy at 298.15 K (vibrations below 60 cm^-1 counted as 60): 461.8 J/(mol K)
Rotational constants (GHz): 1.407, 0.395, 0.354